# Computed conformers (isolated molecules, atoms numbered as in the SMILES, hydrogens last, ±0.4 kJ/mol)

## C[C@]1(C(=O)Oc2ccc[nH]2)CCC[C@](CO)([Si](C)(C)C)S1

conformer	shape	energy above the lowest (kJ/mol)
1	C1-C2-C3-O4 -105°; C2-C3-O5-C6 176°; C3-O5-C6-C7 -167°; C13-C14-C15-O16 -66°; C14-C15-O16-H37 176°; C1 on C2 equatorial; C3 on C2 axial; C15 on C14 axial; Si17 on C14 equatorial; hydrogen bond N10-H···O4 2.05 Å	0.00
2	C1-C2-C3-O4 99°; C2-C3-O5-C6 175°; C3-O5-C6-C7 -175°; C13-C14-C15-O16 64°; C14-C15-O16-H37 71°; C1 on C2 equatorial; C3 on C2 axial; C15 on C14 axial; Si17 on C14 equatorial; hydrogen bond N10-H···O4 2.05 Å; hydrogen bond O16-H···O4 1.94 Å	3.46
3	C1-C2-C3-O4 -112°; C2-C3-O5-C6 179°; C3-O5-C6-C7 10°; C13-C14-C15-O16 -67°; C14-C15-O16-H37 83°; C1 on C2 equatorial; C3 on C2 axial; C15 on C14 axial; Si17 on C14 equatorial	6.77
4	C1-C2-C3-O4 -146°; C2-C3-O5-C6 173°; C3-O5-C6-C7 -178°; C13-C14-C15-O16 -178°; C14-C15-O16-H37 -54°; hydrogen bond N10-H···O4 2.04 Å	9.10
5	C1-C2-C3-O4 100°; C2-C3-O5-C6 175°; C3-O5-C6-C7 1°; C13-C14-C15-O16 62°; C14-C15-O16-H37 74°; C1 on C2 equatorial; C3 on C2 axial; C15 on C14 axial; Si17 on C14 equatorial; hydrogen bond O16-H···O4 1.94 Å	11.26

## C[C@]1(/C(Br)=C(/O)n2cncn2)C[C@H]1Oc1c(S)ccnc1F

conformer	shape	energy above the lowest (kJ/mol)
1	C1-C2-C3-Br4 73°; C3-C5-O6-H26 1°; C3-C5-N7-C8 -131°; C12-C13-O14-C15 -57°; C13-O14-C15-C16 129°	0.00
2	C1-C2-C3-Br4 -84°; C3-C5-O6-H26 -1°; C3-C5-N7-C8 142°; C12-C13-O14-C15 -67°; C13-O14-C15-C16 125°	0.28
3	C1-C2-C3-Br4 -83°; C3-C5-O6-H26 -168°; C3-C5-N7-C8 -22°; C12-C13-O14-C15 -66°; C13-O14-C15-C16 120°; hydrogen bond O6-H···N11 1.97 Å	6.89
4	C1-C2-C3-Br4 -83°; C3-C5-O6-H26 -167°; C3-C5-N7-C8 -25°; C12-C13-O14-C15 -66°; C13-O14-C15-C16 121°; hydrogen bond O6-H···N11 1.99 Å	6.95
5	C1-C2-C3-Br4 -79°; C3-C5-O6-H26 -162°; C3-C5-N7-C8 -30°; C12-C13-O14-C15 -79°; C13-O14-C15-C16 -88°; hydrogen bond O6-H···N11 2.10 Å	12.16

## C[C@]1(/C(Br)=C(/O)n2cncn2)C[C@@H]1Oc1c(S)ccnc1F

conformer	shape	energy above the lowest (kJ/mol)
1	C1-C2-C3-Br4 -80°; C3-C5-O6-H26 -4°; C3-C5-N7-C8 150°; C12-C13-O14-C15 139°; C13-O14-C15-C16 133°	0.00
2	C1-C2-C3-Br4 79°; C3-C5-O6-H26 5°; C3-C5-N7-C8 -143°; C12-C13-O14-C15 80°; C13-O14-C15-C16 -119°	7.40
3	C1-C2-C3-Br4 -79°; C3-C5-O6-H26 -168°; C3-C5-N7-C8 -26°; C12-C13-O14-C15 89°; C13-O14-C15-C16 -118°; hydrogen bond O6-H···N11 1.98 Å	9.69
4	C1-C2-C3-Br4 -74°; C3-C5-O6-H26 -163°; C3-C5-N7-C8 -43°; C12-C13-O14-C15 -179°; C13-O14-C15-C16 -80°; hydrogen bond O6-H···N11 2.15 Å	10.00
5	C1-C2-C3-Br4 76°; C3-C5-O6-H26 167°; C3-C5-N7-C8 30°; C12-C13-O14-C15 178°; C13-O14-C15-C16 -88°; hydrogen bond O6-H···N11 2.04 Å	12.46